Electron affinities of radicals, calculated (isolated molecules, 298.15 K, ±2 kJ/mol)

radical: anion; electron affinity (kJ/mol)
CCc1cccc(O[CH]C(=O)O)c1: CCc1cccc(O[CH-]C(=O)O)c1; 175.9
CCc1cccc(OCC([O])=O)c1: CCc1cccc(OCC(=O)[O-])c1; 373.1